# Bond lengths and angles, calculated (gas phase, atoms numbered as in the SMILES, hydrogens last)

## CC(=O)[C@H](C)Oc1nc2c([nH]1)[C@@H](OC(=O)[C@@H]1CCCCS1)CCN2

bond	length (Å)
C1-C2	1.502
C2=O3	1.211
C2-C4	1.523
C4-C5	1.514
C4-O6	1.437
O6-C7	1.336
C7:N8	1.314
N8:C9	1.375
C9:C10	1.364
C10:N11	1.398
C10-C12	1.469
C12-O13	1.470
O13-C14	1.335
C14=O15	1.211
C14-C16	1.509
C16-C17	1.534
C17-C18	1.524
C18-C19	1.534
C19-C20	1.530
C20-S21	1.806
C12-C22	1.525
C22-C23	1.527
C23-N24	1.459
N11:C7	1.345
S21-C16	1.832
N24-C9	1.387

angle	value (degrees)
C1-C2-O3	122.7
C1-C2-C4	118.7
O3-C2-C4	118.6
C2-C4-C5	111.9
C2-C4-O6	107.9
C5-C4-O6	110.9
C4-O6-C7	115.0
O6-C7-N8	126.9
O6-C7-N11	119.0
N8-C7-N11	114.2
C7-N8-C9	103.4
N8-C9-C10	111.9
N8-C9-N24	124.1
C10-C9-N24	123.9

## CC(=O)[C@H](/C=C/C1CC1)[P@@](C)c1nn(C(=O)O)nc1OC(=O)O

bond	length (Å)
C1-C2	1.501
C2=O3	1.212
C2-C4	1.524
C4-C5	1.501
C5=C6	1.336
C6-C7	1.470
C7-C8	1.510
C8-C9	1.497
C4-P10	1.862
P10-C11	1.836
P10-C12	1.827
C12:N13	1.329
N13:N14	1.330
N14-C15	1.431
C15=O16	1.186
C15-O17	1.326
N14:N18	1.340
N18:C19	1.313
C19-O20	1.359
O20-C21	1.371
C21=O22	1.188
C21-O23	1.324
C9-C7	1.510
C19:C12	1.415

angle	value (degrees)
C1-C2-O3	122.9
C1-C2-C4	115.8
O3-C2-C4	121.3
C2-C4-C5	109.4
C2-C4-P10	110.4
C5-C4-P10	109.1
C4-C5-C6	123.7
C5-C6-C7	124.8
C6-C7-C8	118.7
C6-C7-C9	118.7
C8-C7-C9	59.4
C7-C8-C9	60.3
C8-C9-C7	60.3
C4-P10-C11	98.0

## CC(=O)[C@H](/C=C\C1CC1)[P@](C)c1nn(C(=O)O)nc1OC(=O)O

bond	length (Å)
C1-C2	1.505
C2=O3	1.213
C2-C4	1.522
C4-C5	1.503
C5=C6	1.341
C6-C7	1.468
C7-C8	1.514
C8-C9	1.494
C4-P10	1.880
P10-C11	1.836
P10-C12	1.821
C12:N13	1.330
N13:N14	1.337
N14-C15	1.433
C15=O16	1.185
C15-O17	1.327
N14:N18	1.328
N18:C19	1.315
C19-O20	1.357
O20-C21	1.354
C21=O22	1.195
C21-O23	1.326
C9-C7	1.513
C19:C12	1.418

angle	value (degrees)
C1-C2-O3	121.6
C1-C2-C4	117.2
O3-C2-C4	121.2
C2-C4-C5	115.0
C2-C4-P10	109.9
C5-C4-P10	116.5
C4-C5-C6	127.1
C5-C6-C7	127.9
C6-C7-C8	118.4
C6-C7-C9	118.6
C8-C7-C9	59.1
C7-C8-C9	60.4
C8-C9-C7	60.5
C4-P10-C11	98.7

## CC(=O)[C@H](/C=C/[C@H]1CCNC1)N(C#N)[C@H]1OCCC[C@H]1C=O

bond	length (Å)
C1-C2	1.500
C2=O3	1.206
C2-C4	1.537
C4-C5	1.498
C5=C6	1.333
C6-C7	1.493
C7-C8	1.530
C8-C9	1.550
C9-N10	1.476
N10-C11	1.459
C4-N12	1.469
N12-C13	1.337
C13#N14	1.163
N12-C15	1.466
C15-O16	1.402
O16-C17	1.430
C17-C18	1.516
C18-C19	1.527
C19-C20	1.527
C20-C21	1.522
C21=O22	1.208
C11-C7	1.537
C20-C15	1.523

angle	value (degrees)
C1-C2-O3	123.8
C1-C2-C4	115.5
O3-C2-C4	120.7
C2-C4-C5	106.9
C2-C4-N12	109.4
C5-C4-N12	110.7
C4-C5-C6	123.0
C5-C6-C7	126.1
C6-C7-C8	117.2
C6-C7-C11	114.2
C8-C7-C11	101.6
C7-C8-C9	104.3
C8-C9-N10	107.7
C9-N10-C11	105.3

## CC(=O)[C@H](/C=C/[C@H]1CCNC1)N(C#N)[C@H]1OCCC[C@@H]1C=O

bond	length (Å)
C1-C2	1.502
C2=O3	1.209
C2-C4	1.541
C4-C5	1.498
C5=C6	1.334
C6-C7	1.489
C7-C8	1.543
C8-C9	1.551
C9-N10	1.470
N10-C11	1.458
C4-N12	1.477
N12-C13	1.340
C13#N14	1.163
N12-C15	1.445
C15-O16	1.409
O16-C17	1.427
C17-C18	1.516
C18-C19	1.524
C19-C20	1.526
C20-C21	1.514
C21=O22	1.207
C11-C7	1.538
C20-C15	1.530

angle	value (degrees)
C1-C2-O3	123.2
C1-C2-C4	118.2
O3-C2-C4	118.6
C2-C4-C5	110.0
C2-C4-N12	113.6
C5-C4-N12	111.0
C4-C5-C6	122.8
C5-C6-C7	124.7
C6-C7-C8	113.7
C6-C7-C11	114.0
C8-C7-C11	101.9
C7-C8-C9	104.7
C8-C9-N10	107.6
C9-N10-C11	104.6

## CC(=O)[C@H](/C=C\[C@H]1CCNC1)N(C#N)[C@H]1OCCC[C@H]1C=O

bond	length (Å)
C1-C2	1.504
C2=O3	1.208
C2-C4	1.538
C4-C5	1.498
C5=C6	1.337
C6-C7	1.506
C7-C8	1.553
C8-C9	1.542
C9-N10	1.467
N10-C11	1.458
C4-N12	1.477
N12-C13	1.337
C13#N14	1.163
N12-C15	1.461
C15-O16	1.404
O16-C17	1.433
C17-C18	1.515
C18-C19	1.527
C19-C20	1.529
C20-C21	1.519
C21=O22	1.207
C11-C7	1.552
C20-C15	1.527

angle	value (degrees)
C1-C2-O3	122.9
C1-C2-C4	117.4
O3-C2-C4	119.6
C2-C4-C5	112.8
C2-C4-N12	110.0
C5-C4-N12	112.8
C4-C5-C6	126.7
C5-C6-C7	128.3
C6-C7-C8	117.3
C6-C7-C11	113.3
C8-C7-C11	103.3
C7-C8-C9	104.7
C8-C9-N10	106.9
C9-N10-C11	103.8